# Conformers of FC/C=C/C=C/C=C/C1CCC1, calculated (isolated molecules, atoms numbered as in the SMILES, hydrogens last, from a machine-learned potential, ±0.1 kcal/mol)

{"conformer": "1", "shape": "F1-C2-C3-C4 -120°; C3-C4-C5-C6 180°; C5-C6-C7-C8 -180°; C7-C8-C9-C10 127°", "delta_e_kcal_per_mol": 0.00}
{"conformer": "2", "shape": "F1-C2-C3-C4 -122°; C3-C4-C5-C6 178°; C5-C6-C7-C8 180°; C7-C8-C9-C10 -53°", "delta_e_kcal_per_mol": 1.90}
{"conformer": "3", "shape": "F1-C2-C3-C4 121°; C3-C4-C5-C6 -29°; C5-C6-C7-C8 179°; C7-C8-C9-C10 127°", "delta_e_kcal_per_mol": 2.99}
{"conformer": "4", "shape": "F1-C2-C3-C4 120°; C3-C4-C5-C6 -179°; C5-C6-C7-C8 -180°; C7-C8-C9-C10 -49°", "delta_e_kcal_per_mol": 3.62}
{"conformer": "5", "shape": "F1-C2-C3-C4 -3°; C3-C4-C5-C6 -29°; C5-C6-C7-C8 -179°; C7-C8-C9-C10 -59°", "delta_e_kcal_per_mol": 5.30}